# Effects of one substituent (calculated, gas phase, 298.15 K, ±0.02 eV)

## Bond dissociation enthalpy

substituent: molecule | product | bond dissociation enthalpy (eV)
- methylthio: CSc1c[nH]c(Cl)n1 | CSc1[c][nH]c(Cl)n1 + [H] | 5.081
- tert-butyl: CC(C)(C)c1c[nH]c(Cl)n1 | CC(C)(C)c1[c][nH]c(Cl)n1 + [H] | 5.214
- ethyl: CCc1c[nH]c(Cl)n1 | CCc1[c][nH]c(Cl)n1 + [H] | 5.224
- acetoxy: CC(=O)Oc1c[nH]c(Cl)n1 | CC(=O)Oc1[c][nH]c(Cl)n1 + [H] | 5.282
- bromo: Clc1nc(Br)c[nH]1 | Clc1nc(Br)[c][nH]1 + [H] | 5.298

## Deprotonation enthalpy

substituent: molecule | product | deprotonation enthalpy (eV)
- 4-(trifluoromethyl)phenyl: CC(C)C(O)(O)Cc1ccc(C(F)(F)F)cc1 | CC(C)C([O-])(O)Cc1ccc(C(F)(F)F)cc1 | 15.220
- formyl: CC(C)C(O)(O)CC=O | CC(C)C([O-])(O)CC=O | 15.316
- 4-aminophenyl: CC(C)C(O)(O)Cc1ccc(N)cc1 | CC(C)C([O-])(O)Cc1ccc(N)cc1 | 15.556
- propynyl: CC#CCC(O)(O)C(C)C | CC#CCC([O-])(O)C(C)C | 15.567
- aminomethyl: CC(C)C(O)(O)CCN | CC(C)C([O-])(O)CCN | 15.803

- trifluoromethyl: CC(C)(C)c1ccc(C(F)(F)F)[nH]1 | CC(C)(C)c1ccc(C(F)(F)F)[n-]1 | 14.830
- formyl: CC(C)(C)c1ccc(C=O)[nH]1 | CC(C)(C)c1ccc(C=O)[n-]1 | 14.895
- carbamoyl: CC(C)(C)c1ccc(C(N)=O)[nH]1 | CC(C)(C)c1ccc(C(N)=O)[n-]1 | 14.897
- methoxycarbonyl: COC(=O)c1ccc(C(C)(C)C)[nH]1 | COC(=O)c1ccc(C(C)(C)C)[n-]1 | 15.073
- amino: CC(C)(C)c1ccc(N)[nH]1 | CC(C)(C)c1ccc(N)[n-]1 | 15.376